# Calculated effects of one substituent (isolated molecules, 298.15 K, from a machine-learned potential, ±3 kJ/mol)

## Bond dissociation enthalpy

{"substituent": "phenyl", "molecule": "O=C(NCc1ccccc1)c1cccc(Cl)c1", "product": "O=C(N[CH]c1ccccc1)c1cccc(Cl)c1 + [H]", "bond_dissociation_enthalpy_kj_per_mol": 343.8}
{"substituent": "bromo", "molecule": "O=C(NCBr)c1cccc(Cl)c1", "product": "O=C(N[CH]Br)c1cccc(Cl)c1 + [H]", "bond_dissociation_enthalpy_kj_per_mol": 399.3}
{"substituent": "acetamido", "molecule": "CC(=O)NCNC(=O)c1cccc(Cl)c1", "product": "CC(=O)N[CH]NC(=O)c1cccc(Cl)c1 + [H]", "bond_dissociation_enthalpy_kj_per_mol": 380.3}
{"substituent": "methoxycarbonyl", "molecule": "COC(=O)CNC(=O)c1cccc(Cl)c1", "product": "COC(=O)[CH]NC(=O)c1cccc(Cl)c1 + [H]", "bond_dissociation_enthalpy_kj_per_mol": 352.5}
{"substituent": "carboxy", "molecule": "O=C(O)CNC(=O)c1cccc(Cl)c1", "product": "O=C(O)[CH]NC(=O)c1cccc(Cl)c1 + [H]", "bond_dissociation_enthalpy_kj_per_mol": 350.9}
{"substituent": "amino", "molecule": "NCNC(=O)c1cccc(Cl)c1", "product": "N[CH]NC(=O)c1cccc(Cl)c1 + [H]", "bond_dissociation_enthalpy_kj_per_mol": 389.5}
{"substituent": "dimethylamino", "molecule": "CN(C)CNC(=O)c1cccc(Cl)c1", "product": "CN(C)[CH]NC(=O)c1cccc(Cl)c1 + [H]", "bond_dissociation_enthalpy_kj_per_mol": 386.7}
{"substituent": "vinyl", "molecule": "C=CCNC(=O)c1cccc(Cl)c1", "product": "C=C[CH]NC(=O)c1cccc(Cl)c1 + [H]", "bond_dissociation_enthalpy_kj_per_mol": 331.8}

## Condensation of the acid with methylamine with CN

{"substituent": "2-furyl", "molecule": "O=C(O)N(F)c1ccco1", "product": "CNC(=O)N(F)c1ccco1 + O", "reaction_enthalpy_kj_per_mol": -46.9}
{"substituent": "acetyl", "molecule": "CC(=O)N(F)C(=O)O", "product": "CNC(=O)N(F)C(C)=O + O", "reaction_enthalpy_kj_per_mol": -38.5}
{"substituent": "phenoxy", "molecule": "O=C(O)N(F)Oc1ccccc1", "product": "CNC(=O)N(F)Oc1ccccc1 + O", "reaction_enthalpy_kj_per_mol": -47.0}
{"substituent": "bromo", "molecule": "O=C(O)N(F)Br", "product": "CNC(=O)N(F)Br + O", "reaction_enthalpy_kj_per_mol": -53.7}
{"substituent": "silyl", "molecule": "O=C(O)N(F)[SiH3]", "product": "CNC(=O)N(F)[SiH3] + O", "reaction_enthalpy_kj_per_mol": -43.3}
{"substituent": "isopropyl", "molecule": "CC(C)N(F)C(=O)O", "product": "CNC(=O)N(F)C(C)C + O", "reaction_enthalpy_kj_per_mol": -44.7}
{"substituent": "H", "molecule": "O=C(O)NF", "product": "CNC(=O)NF + O", "reaction_enthalpy_kj_per_mol": -46.1}

## Deprotonation enthalpy

{"substituent": "formyl", "molecule": "O=CCC(=O)Nc1cccc(Br)c1", "product": "O=C[CH-]C(=O)Nc1cccc(Br)c1", "deprotonation_enthalpy_kj_per_mol": 1362.4}
{"substituent": "hydroxy", "molecule": "O=C(CO)Nc1cccc(Br)c1", "product": "O=C([CH-]O)Nc1cccc(Br)c1", "deprotonation_enthalpy_kj_per_mol": 1512.8}
{"substituent": "methylthio", "molecule": "CSCC(=O)Nc1cccc(Br)c1", "product": "CS[CH-]C(=O)Nc1cccc(Br)c1", "deprotonation_enthalpy_kj_per_mol": 1466.3}
{"substituent": "amino", "molecule": "NCC(=O)Nc1cccc(Br)c1", "product": "N[CH-]C(=O)Nc1cccc(Br)c1", "deprotonation_enthalpy_kj_per_mol": 1521.8}
{"substituent": "chloro", "molecule": "O=C(CCl)Nc1cccc(Br)c1", "product": "O=C([CH-]Cl)Nc1cccc(Br)c1", "deprotonation_enthalpy_kj_per_mol": 1482.1}
{"substituent": "bromo", "molecule": "O=C(CBr)Nc1cccc(Br)c1", "product": "O=C([CH-]Br)Nc1cccc(Br)c1", "deprotonation_enthalpy_kj_per_mol": 1478.1}
{"substituent": "methoxy", "molecule": "COCC(=O)Nc1cccc(Br)c1", "product": "CO[CH-]C(=O)Nc1cccc(Br)c1", "deprotonation_enthalpy_kj_per_mol": 1522.0}
{"substituent": "tert-butyl", "molecule": "CC(C)(C)CC(=O)Nc1cccc(Br)c1", "product": "CC(C)(C)[CH-]C(=O)Nc1cccc(Br)c1", "deprotonation_enthalpy_kj_per_mol": 1505.6}